Geometry and vibrations (computed, gas phase, Å, at the energy minimum)

CCNC(=O)Nc1ccc(C(F)(F)F)cc1, C10H11F3N2O:

27
CCNC(=O)Nc1ccc(C(F)(F)F)cc1
C 2.5499 0.9199 -0.5205
F 5.0268 2.1499 1.2390
H -2.9756 -1.2616 0.7867
H 0.5820 0.8522 -1.3810
C 3.3376 0.6447 0.5886
H 3.3647 -0.1430 2.5877
O -1.5998 0.7422 -1.1681
N -0.7404 -0.2890 0.6965
H -4.0386 -2.3233 -1.5292
H -3.1381 -1.1231 -2.4694
H 0.9612 -0.6565 2.6100
H -4.0929 0.7063 -1.0868
C 1.1902 0.6335 -0.5210
F 5.2908 1.1237 -0.6330
C 4.7922 0.9918 0.6002
C 2.7596 0.0773 1.7203
C 0.6097 0.0633 0.6132
H -4.9027 -1.1598 -2.5350
H 2.9969 1.3570 -1.4011
C 1.4072 -0.2106 1.7301
N -2.9777 -0.4464 0.1982
H -5.0091 -0.4589 -0.1407
H -1.0225 -0.6914 1.5726
C -4.0394 -1.2926 -1.8842
C -1.7556 0.0520 -0.1809
C -4.0983 -0.3170 -0.7205
F 5.5220 0.0593 1.2282

Harmonic vibrations (cm^-1): 5, 26, 35, 76, 86, 109, 118, 183, 225, 231, 245, 310, 337, 379, 405, 414, 419, 425, 467, 489, 515, 584, 600, 640, 657, 730, 746, 766, 775, 824, 831, 856, 867, 930, 964, 995, 1009, 1032, 1091, 1105, 1137, 1152, 1170, 1171, 1201, 1206, 1241, 1284, 1338, 1343, 1350, 1360, 1395, 1418, 1439, 1487, 1500, 1513, 1532, 1559, 1576, 1644, 1669, 1772, 3041, 3073, 3112, 3130, 3142, 3171, 3208, 3210, 3259, 3622, 3635
Zero-point energy: 129.5 kcal/mol
Entropy at 298.15 K (vibrations below 60 cm^-1 counted as 60): 520.8 J/(mol K)
Rotational constants (GHz): 1.862, 0.179, 0.171

CCNC(=O)Nc1ccc(Cl)cc1, C9H11ClN2O:

24
CCNC(=O)Nc1ccc(Cl)cc1
C 0.6410 -3.8112 -0.0820
Cl 2.4648 -5.0687 1.4667
C 1.9855 -2.4094 1.3411
C -0.0109 -2.6831 -0.5552
C 0.3244 -1.4099 -0.0883
C -0.1134 1.0159 -0.4696
O 0.8538 1.4501 0.1249
H 1.6014 -0.3003 1.2305
H -1.1069 -0.5698 -1.2764
H -2.5139 3.4136 0.5729
N -1.0170 1.8256 -1.1169
C -0.9394 3.2624 -0.9029
H -1.4007 4.7822 0.5564
C 1.3313 -1.2774 0.8691
N -0.4089 -0.3279 -0.5956
H -1.4959 3.7389 -1.7085
H -0.8860 3.2399 1.2480
H -0.7912 -2.7943 -1.2978
H 0.3772 -4.7922 -0.4474
H -1.9377 1.4487 -1.2641
C 1.6419 -3.6665 0.8682
H 2.7648 -2.3106 2.0822
C -1.4688 3.6999 0.4531
H 0.1049 3.5441 -1.0083

Harmonic vibrations (cm^-1): 23, 37, 83, 89, 122, 141, 215, 264, 267, 318, 329, 372, 394, 416, 435, 488, 493, 511, 638, 694, 711, 735, 767, 819, 824, 850, 853, 930, 949, 984, 1009, 1031, 1103, 1122, 1132, 1153, 1170, 1198, 1239, 1275, 1319, 1334, 1340, 1394, 1417, 1428, 1487, 1499, 1512, 1525, 1540, 1567, 1638, 1651, 1769, 3040, 3072, 3111, 3130, 3142, 3168, 3208, 3213, 3256, 3619, 3633
Zero-point energy: 120.4 kcal/mol
Entropy at 298.15 K (vibrations below 60 cm^-1 counted as 60): 472.8 J/(mol K)
Rotational constants (GHz): 2.799, 0.245, 0.231

CCNC(=O)Nc1ccco1, C7H10N2O2:

21
CCNC(=O)Nc1ccco1
H -3.7386 -1.6298 -0.3542
O -2.4172 -0.0605 -0.0987
N 1.1298 0.2854 0.0632
C 0.4748 1.4482 0.3014
O 0.9152 2.3497 0.9886
N -0.7557 1.5877 -0.3472
C 2.3615 -0.0140 0.7684
H 1.5482 -1.4806 2.1334
H 2.9382 0.9067 0.8157
H 2.9189 -0.7290 0.1649
C -2.3646 -1.1520 -2.0473
C -1.4713 0.5345 -0.8890
C 2.1248 -0.5567 2.1682
C -1.4001 -0.0947 -2.0897
H 3.0735 -0.7635 2.6624
H -0.7499 0.1823 -2.9001
H -2.5969 -1.8594 -2.8227
H 1.5782 0.1732 2.7620
C -2.9533 -1.0726 -0.8296
H 0.6503 -0.4451 -0.4318
H -1.2659 2.3904 -0.0179

Harmonic vibrations (cm^-1): 24, 40, 77, 85, 96, 215, 281, 327, 394, 407, 445, 452, 481, 616, 624, 699, 751, 772, 779, 816, 838, 885, 897, 913, 957, 986, 1031, 1106, 1111, 1162, 1182, 1188, 1224, 1278, 1297, 1349, 1399, 1405, 1420, 1461, 1488, 1500, 1512, 1549, 1571, 1664, 1772, 3041, 3069, 3112, 3126, 3139, 3262, 3273, 3292, 3619, 3638
Zero-point energy: 107.4 kcal/mol
Entropy at 298.15 K (vibrations below 60 cm^-1 counted as 60): 435.4 J/(mol K)
Rotational constants (GHz): 2.118, 0.648, 0.587

CN(C)NC(=O)NC#N, C4H8N4O:

17
CN(C)NC(=O)NC#N
C 0.1519 1.0141 -1.3414
H 1.2825 -0.6383 -1.1953
C -0.5838 -1.6905 0.2778
N 0.1656 -0.4686 0.5527
C -1.4989 2.7162 -1.1049
H 1.9236 -1.4379 1.2497
H -1.3528 -1.4806 -0.4616
H 0.7151 -1.0192 2.4809
N -2.1095 3.6144 -1.5079
H -1.0570 -2.0290 1.1966
C 1.1933 -0.6827 1.5641
N -0.8187 1.6802 -0.5998
H -1.0045 1.3408 0.3316
H 0.0673 -2.4892 -0.0992
N 0.7643 0.0153 -0.6205
H 1.7096 0.2542 1.7487
O 0.4521 1.3008 -2.4716

Harmonic vibrations (cm^-1): 48, 90, 106, 116, 204, 251, 271, 364, 395, 437, 465, 471, 523, 550, 577, 706, 750, 901, 967, 1041, 1096, 1122, 1144, 1193, 1263, 1289, 1292, 1443, 1445, 1479, 1492, 1502, 1509, 1514, 1518, 1817, 2317, 2985, 2992, 3101, 3107, 3147, 3158, 3521, 3585
Zero-point energy: 84.7 kcal/mol
Entropy at 298.15 K (vibrations below 60 cm^-1 counted as 60): 406.3 J/(mol K)
Rotational constants (GHz): 3.256, 0.910, 0.827

CN(C)NC(=O)NC(N)=O, C4H10N4O2:

20
CN(C)NC(=O)NC(N)=O
H 2.1055 -0.8291 -0.4096
C 0.9548 0.6799 2.3488
N -2.5700 -0.5287 -2.4134
C -0.5380 0.6567 -0.8380
H 2.9279 0.4495 0.5172
N 0.3757 1.0331 0.1188
C 2.2024 -0.3727 0.5725
H 2.5709 -1.1177 1.2738
O -0.8002 1.3963 -1.7733
N 0.8942 0.0925 1.0174
H -3.2872 -0.9636 -2.9595
H -2.1755 0.3714 -2.6381
H 1.3100 -0.0744 3.0472
H -0.7849 -1.0698 0.2040
C -2.1223 -1.2045 -1.3398
H 1.6332 1.5416 2.3856
H -0.0409 0.9995 2.6406
O -2.5173 -2.2935 -0.9772
N -1.1122 -0.5633 -0.6036
H 0.9739 1.7969 -0.1733

Harmonic vibrations (cm^-1): 45, 58, 107, 111, 126, 251, 266, 280, 304, 357, 395, 438, 468, 514, 558, 590, 657, 698, 706, 773, 784, 911, 966, 1042, 1053, 1114, 1122, 1141, 1193, 1265, 1291, 1294, 1399, 1442, 1444, 1478, 1492, 1501, 1512, 1517, 1537, 1608, 1764, 1797, 2978, 2985, 3098, 3104, 3145, 3156, 3517, 3540, 3606, 3737
Zero-point energy: 103.3 kcal/mol
Entropy at 298.15 K (vibrations below 60 cm^-1 counted as 60): 431.7 J/(mol K)
Rotational constants (GHz): 2.425, 0.758, 0.651

CN(C)NC(=O)NC1CC1, C6H13N3O:

23
CN(C)NC(=O)NC1CC1
H -0.3348 -2.3232 -2.0684
H -0.3659 1.6206 1.8770
N 0.2089 1.1226 1.2049
C 0.3166 -2.3231 0.0420
C -0.8558 2.2214 -0.5877
C 1.3413 2.8624 0.1541
H -1.0828 -3.9841 0.4497
N 0.2890 -0.8981 0.0769
H 1.5346 3.3276 -0.8103
H -1.3459 2.9518 0.0704
H 1.0868 -2.7952 0.6377
H 0.8154 -0.3636 -0.5939
C -0.9866 -3.0460 -0.0731
H 0.4791 -3.8670 -1.5402
N 0.4104 1.7608 -0.0322
H 2.2701 2.4765 0.5628
C -0.0579 -2.9763 -1.2547
O -0.5443 -0.7728 2.2013
H -0.6743 2.6882 -1.5538
H 0.9426 3.6252 0.8363
H -1.8723 -2.4315 -0.0931
C -0.0582 -0.2445 1.2199
H -1.5160 1.3682 -0.7254

Harmonic vibrations (cm^-1): 49, 53, 97, 113, 130, 206, 256, 274, 350, 364, 392, 446, 469, 544, 565, 616, 695, 773, 776, 834, 865, 912, 940, 1027, 1040, 1044, 1061, 1072, 1112, 1121, 1131, 1190, 1199, 1212, 1262, 1265, 1290, 1303, 1415, 1438, 1441, 1467, 1473, 1491, 1500, 1510, 1515, 1516, 1551, 1774, 2970, 2975, 3092, 3098, 3139, 3150, 3153, 3154, 3163, 3241, 3258, 3489, 3613
Zero-point energy: 125.3 kcal/mol
Entropy at 298.15 K (vibrations below 60 cm^-1 counted as 60): 432.3 J/(mol K)
Rotational constants (GHz): 2.526, 0.728, 0.653